## Electron affinities of radicals (computed, gas phase, 298.15 K, from a machine-learned potential, ±2 kJ/mol)

{"radical": "CS(=O)(=O)[CH]Nc1cccc(C=O)c1", "anion": "CS(=O)(=O)[CH-]Nc1cccc(C=O)c1", "electron_affinity_kj_per_mol": 196.8}
{"radical": "[CH2]S(=O)(=O)CNc1cccc(C=O)c1", "anion": "[CH2-]S(=O)(=O)CNc1cccc(C=O)c1", "electron_affinity_kj_per_mol": 256.6}
{"radical": "C=Cc1ccc2ccc([S])cc2n1", "anion": "C=Cc1ccc2ccc([S-])cc2n1", "electron_affinity_kj_per_mol": 256.8}
{"radical": "CS(=O)(=O)C[N]c1cccc(C=O)c1", "anion": "CS(=O)(=O)C[N-]c1cccc(C=O)c1", "electron_affinity_kj_per_mol": 262.4}
{"radical": "[CH2]S(=O)(=O)C1CC(Br)OC1=O", "anion": "[CH2-]S(=O)(=O)C1CC(Br)OC1=O", "electron_affinity_kj_per_mol": 280.7}
{"radical": "[C]#Cc1cccc(C)c1", "anion": "[C-]#Cc1cccc(C)c1", "electron_affinity_kj_per_mol": 303.4}
{"radical": "CS(=O)(=O)[C]1CC(Br)OC1=O", "anion": "CS(=O)(=O)[C-]1CC(Br)OC1=O", "electron_affinity_kj_per_mol": 332.0}
{"radical": "CCc1cccc(S(=O)(=O)[N]CO)c1", "anion": "CCc1cccc(S(=O)(=O)[N-]CO)c1", "electron_affinity_kj_per_mol": 335.2}